Enthalpies of isomers (calculated, isolated molecules, 298.15 K)

**C13H16ClN2OP (±1.2 kJ/mol)**

| isomer | relative enthalpy (kJ/mol) |
| --- | --- |
| C[P@@](CC#N)c1ccc([C@](C)(CCl)CC=O)nc1 | 0.0 |
| C[P@@](CC#N)c1ccc([C@@](C)(CCl)CC=O)nc1 | 3.6 |

**C19H17NO2 (±1.3 kJ/mol)**

| isomer | relative enthalpy (kJ/mol) |
| --- | --- |
| CCc1ccc(C(=O)Cc2cccc(C#C/C=N\O)c2)cc1 | 0.0 |
| CCc1ccc(C(=O)Cc2cccc(C#C/C=N/O)c2)cc1 | 1.8 |

**C15H11F (±3 kJ/mol)**

| isomer | relative enthalpy (kJ/mol) |
| --- | --- |
| CC#Cc1cccc(-c2ccc(F)cc2)c1 | 0.0 |
| Fc1ccc(C#CCc2ccccc2)cc1 | 22.8 |
| C#C[C@@H](c1ccccc1)c1ccc(F)cc1 | 45.9 |
| Fc1ccc([C@@H]2C=C2c2ccccc2)cc1 | 82.8 |

**C11H12O2 (±1 kJ/mol)**

| isomer | relative enthalpy (kJ/mol) |
| --- | --- |
| C(=C/Oc1ccccc1)/C[C@@H]1CO1 | 0.0 |
| C(=C\Oc1ccccc1)/C[C@@H]1CO1 | 2.6 |

**C2H4ClFS (±1 kJ/mol)**

| isomer | relative enthalpy (kJ/mol) |
| --- | --- |
| F[C@@H](Cl)CS | 0.0 |
| CS[C@@H](F)Cl | 21.5 |

**C13H11F3 (±1.1 kJ/mol)**

| isomer | relative enthalpy (kJ/mol) |
| --- | --- |
| C#CC/C=C/Cc1ccc(C(F)(F)F)cc1 | 0.0 |
| C#CC/C=C\Cc1ccc(C(F)(F)F)cc1 | 6.5 |

**C11H22N4O2S (±1.2 kJ/mol)**

| isomer | relative enthalpy (kJ/mol) |
| --- | --- |
| CS(=O)(=O)[C@@H]1CN[C@@H](/N=N/[C@@H]2CCCCNC2)C1 | 0.0 |
| CS(=O)(=O)[C@@H]1CN[C@@H](/N=N/[C@H]2CCCCNC2)C1 | 0.6 |
| CS(=O)(=O)[C@@H]1CN[C@H](/N=N/[C@@H]2CCCCNC2)C1 | 2.1 |

**C6H8N2O2 (±0.8 kJ/mol)**

| isomer | relative enthalpy (kJ/mol) |
| --- | --- |
| N#C[C@@H]1C[C@@H](C(N)=O)CO1 | 0.0 |
| N#C[C@@H]1C[C@H](C(N)=O)CO1 | 1.7 |